## Computed bond lengths and angles (isolated molecules, atoms numbered as in the SMILES, hydrogens last)

### C=C(C)c1cccc(/C=C/C(N)=O)c1

bond: length (Å)
- C1=C2: 1.339
- C2-C3: 1.503
- C2-C4: 1.482
- C4:C5: 1.398
- C5:C6: 1.390
- C6:C7: 1.387
- C7:C8: 1.398
- C8-C9: 1.463
- C9=C10: 1.338
- C10-C11: 1.485
- C11-N12: 1.364
- C11=O13: 1.217
- C8:C14: 1.397
- C14:C4: 1.397

angle: value (degrees)
- C1-C2-C3: 120.8
- C1-C2-C4: 121.5
- C3-C2-C4: 117.6
- C2-C4-C5: 121.3
- C2-C4-C14: 120.7
- C5-C4-C14: 118.0
- C4-C5-C6: 120.7
- C5-C6-C7: 120.6
- C6-C7-C8: 120.0
- C7-C8-C9: 122.9
- C7-C8-C14: 118.7
- C9-C8-C14: 118.4
- C8-C9-C10: 126.8
- C9-C10-C11: 119.7

### C=C(C)c1cccc(/C=C\C(N)=O)c1

bond: length (Å)
- C1=C2: 1.339
- C2-C3: 1.503
- C2-C4: 1.482
- C4:C5: 1.398
- C5:C6: 1.391
- C6:C7: 1.387
- C7:C8: 1.399
- C8-C9: 1.473
- C9=C10: 1.339
- C10-C11: 1.495
- C11-N12: 1.360
- C11=O13: 1.217
- C8:C14: 1.394
- C14:C4: 1.398

angle: value (degrees)
- C1-C2-C3: 120.6
- C1-C2-C4: 121.7
- C3-C2-C4: 117.7
- C2-C4-C5: 121.0
- C2-C4-C14: 120.9
- C5-C4-C14: 118.1
- C4-C5-C6: 120.8
- C5-C6-C7: 120.3
- C6-C7-C8: 120.0
- C7-C8-C9: 119.9
- C7-C8-C14: 119.1
- C9-C8-C14: 121.0
- C8-C9-C10: 126.5
- C9-C10-C11: 126.7

### C=C(C)c1cccc(/C=C\C)c1

bond: length (Å)
- C1=C2: 1.339
- C2-C3: 1.503
- C2-C4: 1.482
- C4:C5: 1.397
- C5:C6: 1.391
- C6:C7: 1.386
- C7:C8: 1.400
- C8-C9: 1.472
- C9=C10: 1.340
- C10-C11: 1.497
- C8:C12: 1.394
- C12:C4: 1.399

angle: value (degrees)
- C1-C2-C3: 120.6
- C1-C2-C4: 121.7
- C3-C2-C4: 117.7
- C2-C4-C5: 120.9
- C2-C4-C12: 120.9
- C5-C4-C12: 118.3
- C4-C5-C6: 120.6
- C5-C6-C7: 120.3
- C6-C7-C8: 120.4
- C7-C8-C9: 119.2
- C7-C8-C12: 118.5
- C9-C8-C12: 122.2
- C8-C9-C10: 127.2
- C9-C10-C11: 127.3